Computed bond strengths (isolated molecules, 298.15 K, some bonds left out, ±2 kJ/mol):

NCOC(=S)Cc1ccc([N+](=O)[O-])cc1:

bond: radicals formed, bond dissociation enthalpy (kJ/mol)
C-H: NCOC(=S)Cc1c[c]c([N+](=O)[O-])cc1 + [H] (hydrogen atom), 483
C-H: NCOC(=S)Cc1[c]cc([N+](=O)[O-])cc1 + [H] (hydrogen atom), 477
N-H: [NH]COC(=S)Cc1ccc([N+](=O)[O-])cc1 + [H] (hydrogen atom), 440
C-H: N[CH]OC(=S)Cc1ccc([N+](=O)[O-])cc1 + [H] (hydrogen atom), 410
C-O: NC[O] + O=[N+]([O-])c1ccc(C[C]=S)cc1, 409
C-C: [CH2]C(=S)OCN + O=[N+]([O-])c1cc[c]cc1, 390
C-N: [NH2] (amino radical) + [CH2]OC(=S)Cc1ccc([N+](=O)[O-])cc1, 387
C-H: NCOC(=S)[CH]c1ccc([N+](=O)[O-])cc1 + [H] (hydrogen atom), 344
C-C: NCO[C]=S + [CH2]c1ccc([N+](=O)[O-])cc1, 315
C-O: [CH2]N + [O]C(=S)Cc1ccc([N+](=O)[O-])cc1, 273

CPc1ccncc1:

C-H: CPc1[c]cncc1 + [H] (hydrogen atom), 470
C-H: CPc1c[c]ncc1 + [H] (hydrogen atom), 448
C-H: [CH2]Pc1ccncc1 + [H] (hydrogen atom), 411
C-P: C[PH] + [c]1ccncc1, 349
P-H: C[P]c1ccncc1 + [H] (hydrogen atom), 321
C-P: [CH3] (methyl radical) + [PH]c1ccncc1, 290

CP(C)n1cccn1:

C-H: CP(C)n1c[c]cn1 + [H] (hydrogen atom), 504
C-H: CP(C)n1[c]ccn1 + [H] (hydrogen atom), 500
C-H: CP(C)n1cc[c]n1 + [H] (hydrogen atom), 486
C-H: [CH2]P(C)n1cccn1 + [H] (hydrogen atom), 418
N-P: C[P]C + C1=C[N]N=C1, 371
C-P: [CH3] (methyl radical) + C[P]n1cccn1, 310

CC1CCCC(S)N1:

C-H: [CH2]C1CCCC(S)N1 + [H] (hydrogen atom), 428
C-H: CC1[CH]CCC(S)N1 + [H] (hydrogen atom), 422
C-H: CC1CC[CH]C(S)N1 + [H] (hydrogen atom), 415
C-H: CC1C[CH]CC(S)N1 + [H] (hydrogen atom), 414
N-H: CC1CCCC(S)[N]1 + [H] (hydrogen atom), 406
C-H: C[C]1CCCC(S)N1 + [H] (hydrogen atom), 383
C-H: CC1CCC[C](S)N1 + [H] (hydrogen atom), 370
S-H: CC1CCCC([S])N1 + [H] (hydrogen atom), 365
C-C: [CH3] (methyl radical) + SC1CCC[CH]N1, 352
C-S: CC1CCC[CH]N1 + [SH] (sulfanyl radical), 291

[N-]=[N+]=CC(=O)CCC(=O)O:

O-H: [N-]=[N+]=CC(=O)CCC([O])=O + [H] (hydrogen atom), 462
C-O: [N-]=[N+]=CC(=O)CC[C]=O + [OH] (hydroxyl radical), 461
C-H: [N-]=[N+]=[C]C(=O)CCC(=O)O + [H] (hydrogen atom), 439
C-C: [CH2]CC(=O)C=[N+]=[N-] + O=[C]O, 394
C-H: [N-]=[N+]=CC(=O)[CH]CC(=O)O + [H] (hydrogen atom), 392
C-C: [CH]=[N+]=[N-] + O=[C]CCC(=O)O, 377
C-C: [N-]=[N+]=C[C]=O + [CH2]CC(=O)O, 355
C-C: [CH2]C(=O)C=[N+]=[N-] + [CH2]C(=O)O, 344

CS(=O)C=C=CCC(N)=O:

N-H: CS(=O)C=C=CCC([NH])=O + [H] (hydrogen atom), 482
C-N: CS(=O)C=C=CC[C]=O + [NH2] (amino radical), 439
C-H: [CH2]S(=O)C=C=CCC(N)=O + [H] (hydrogen atom), 429
C-H: CS(=O)[C]=C=CCC(N)=O + [H] (hydrogen atom), 404
C-H: CS(=O)C=C=C[CH]C(N)=O + [H] (hydrogen atom), 370
C-H: CS(=O)C=C=[C]CC(N)=O + [H] (hydrogen atom), 368
C-C: [CH]=C=CS(C)=O + [CH2]C(N)=O, 342
C-C: [CH2]C=C=CS(C)=O + N[C]=O, 332
C-S: [CH3] (methyl radical) + NC(=O)CC=C=C[S]=O, 222
C-S: C[S]=O + [CH]=C=CCC(N)=O, 198

Nc1ccc(-c2ccc(Cl)s2)cc1:

C-C: Nc1cc[c]cc1 + Clc1cc[c]s1, 522
C-H: Nc1ccc(-c2c[c]c(Cl)s2)cc1 + [H] (hydrogen atom), 489
C-H: Nc1ccc(-c2[c]cc(Cl)s2)cc1 + [H] (hydrogen atom), 481
C-H: Nc1[c]cc(-c2ccc(Cl)s2)cc1 + [H] (hydrogen atom), 474
C-H: Nc1c[c]c(-c2ccc(Cl)s2)cc1 + [H] (hydrogen atom), 471
C-N: [NH2] (amino radical) + Clc1ccc(-c2cc[c]cc2)s1, 438
C-Cl: Nc1ccc(-c2cc[c]s2)cc1 + [Cl] (chlorine atom), 409
N-H: [NH]c1ccc(-c2ccc(Cl)s2)cc1 + [H] (hydrogen atom), 372

COC1CC1 (methoxycyclopropane):

C-H: COC1[CH]C1 + [H] (hydrogen atom), 455
C-H: CO[C]1CC1 + [H] (hydrogen atom), 431
C-H: [CH2]OC1CC1 + [H] (hydrogen atom), 404
C-O: C[O] (methoxy radical) + [CH]1CC1, 394
C-O: [CH3] (methyl radical) + [O]C1CC1, 299